## Computed isomers (gas phase, 298.15 K, ±0.013 eV)

### C12H15NO2

isomer,relative enthalpy (eV)
COc1ccc([C@@H]2N[C@@H]2CC(C)=O)cc1,0.000
COc1ccc([C@@H]2N[C@H]2CC(C)=O)cc1,0.072

### C13H15N7O2S

isomer,relative enthalpy (eV)
O=S(=O)(Nc1ccnnn1)C1(/C=N/c2cncnc2)CCCC1,0.000
O=S(=O)(Nc1ccnnn1)C1(/C=N\c2cncnc2)CCCC1,0.314